# Enthalpies of isomers, computed (isolated molecules, 298.15 K)

## C6H12O3S (±0.02 eV)

isomer: enthalpy above the lowest of these (eV)
CC(=O)C[C@@H](C)S(C)(=O)=O: 0.000
CC(=O)[C@@H](C)CS(C)(=O)=O: 0.020

## C7H7BrO3S (±0.02 eV)

O=C(OCBr)OCc1cccs1: 0.000
CS(=O)(=O)Oc1ccc(Br)cc1: 0.204
O=S(=O)(OCBr)c1ccccc1: 0.388

## C14H17NO (±0.03 eV)

C=CN1CC[C@@H](Cc2ccccc2)CC1=O: 0.000
C=C[C@@H]1CCN(Cc2ccccc2)C(=O)C1: 0.159
Cc1ccc(C[C@@H](CN)c2ccco2)cc1: 0.555
Nc1ccc([C@@H]2CC[C@@H](C3CC3)C2=O)cc1: 0.746
Cc1ccc([C@@H]2NC(=O)[C@H]2C2CCC2)cc1: 0.854
O=C1N[C@@H](Cc2ccccc2)[C@@H]1C1CCC1: 0.921

## C9H8F3NOSi (±0.03 eV)

N#Cc1ccc([SiH2]OCC(F)(F)F)cc1: 0.000
N#CCO[SiH2]c1ccc(C(F)(F)F)cc1: 0.221
N#Cc1ccc(CO[SiH2]C(F)(F)F)cc1: 0.382

## C9H17N3O3S (±0.011 eV)

NN[C@@]12CC[C@@H](C[N+](=O)[O-])O[C@H]1CCSC2: 0.000
NN[C@@]12CC[C@@H](C[N+](=O)[O-])O[C@@H]1CCSC2: 0.173
NN[C@@]12CC[C@H](C[N+](=O)[O-])O[C@@H]1CCSC2: 0.242
NN[C@@]12CC[C@H](C[N+](=O)[O-])O[C@H]1CCSC2: 0.256

## C11H16N2 (±0.02 eV)

c1ccc(NC2CCCCC2)nc1: 0.000
CN(C)[C@@H]1CCCc2ccncc21: 0.692
c1n[nH]c2c1[C@@H]1CCCCC[C@@H]1C2: 0.944
c1ccc(CCCNC2CC2)nc1: 1.511
c1cc2c([nH]1)[C@@H]1NCCCCC[C@H]21: 2.477

## C14H21N3OS (±0.013 eV)

C[C@@H]1SC[C@H](C(=O)Nc2ccccc2N(C)C)[C@H]1N: 0.000
C[C@@H]1SC[C@H](C(=O)Nc2ccccc2N(C)C)[C@@H]1N: 0.020
C[C@@H]1SC[C@@H](C(=O)Nc2ccccc2N(C)C)[C@H]1N: 0.033
C[C@@H]1SC[C@@H](C(=O)Nc2ccccc2N(C)C)[C@@H]1N: 0.059

## C14H17ClN4O2S (±0.04 eV)

CS[C@@]1(Oc2nnc(CO)[nH]2)CCc2cnc(C)cc2[C@@H]1Cl: 0.000
OCCCC[C@@H](O)[C@@](Cl)(/N=C/c1ccccc1)c1nnsn1: 0.879